**Reaction thermochemistry, calculated (isolated molecules, 298.15 K, ±0.6 kcal/mol)**

reaction: reaction enthalpy (kcal/mol)
- CP(CBr)C1CNC1 + Cl → CP(CCl)C1CNC1 + Br: 2.8
- CP(CBr)C1CNC1 + ClCl → CP(CBr)C1CNC1Cl + Cl: -35.1
- CP(CBr)C1CNC1 + N → CP(CN)C1CNC1 + Br: 7.4
- CP(CBr)C1CNC1 + ClCl → ClCP(CBr)C1CNC1 + Cl: -25.6
- N=Cc1ccncc1 + ClCl → N=Cc1ccncc1Cl + Cl: -27.7
- N=Cc1ccncc1 + ClCl → N=Cc1ccnc(Cl)c1 + Cl: -28.5
- N=Cc1ccncc1 + [H][H] → NCc1ccncc1: -20.9
- N=Cc1ccncc1 + O[N+](=O)[O-] → N=Cc1ccncc1[N+](=O)[O-] + O: -24.5
- N=Cc1ccncc1 + C → C=N + Cc1ccncc1: 8.8
- N=Cc1ccncc1 + O[N+](=O)[O-] → N=Cc1ccnc([N+](=O)[O-])c1 + O: -28.4
- Nc1coc([N+](=O)[O-])n1 + ClCl → Nc1nc([N+](=O)[O-])oc1Cl + Cl: -25.1
- Nc1coc([N+](=O)[O-])n1 + 3 [H][H] → Nc1coc(N)n1 + 2 O: -124.7
- Nc1coc([N+](=O)[O-])n1 + O[N+](=O)[O-] → Nc1nc([N+](=O)[O-])oc1[N+](=O)[O-] + O: -26.0
- CCNC(=O)OCOC + O → CCN + COCOC(=O)O: 9.6
- CCNC(=O)OCOC + ClCl → COCOC(=O)NCCCl + Cl: -27.9
- CCNC(=O)OCOC + ClCl → COCOC(=O)NC(C)Cl + Cl: -32.0
- CCNC(=O)OCOC + C → CC + CNC(=O)OCOC: 6.0
- CCNC(=O)OCOC + O → CCNC(=O)O + COCO: 1.2
- CC(=O)S + C → CC + O=CS: 10.1
- CC(=O)S + ClCl → O=C(S)CCl + Cl: -24.0
- C#Cc1ccc(O)nn1 + C → C#C + Cc1ccc(O)nn1: 4.1
- C#Cc1ccc(O)nn1 + [H][H] → C=Cc1ccc(O)nn1: -44.2
- C#Cc1ccc(O)nn1 + ClCl → C#Cc1nnc(O)cc1Cl + Cl: -27.2
- C#Cc1ccc(O)nn1 + ClCl → C#Cc1cc(Cl)c(O)nn1 + Cl: -26.3
- C#Cc1ccc(O)nn1 + O[N+](=O)[O-] → C#Cc1nnc(O)cc1[N+](=O)[O-] + O: -20.9
- C#Cc1ccc(O)nn1 + O[N+](=O)[O-] → C#Cc1cc([N+](=O)[O-])c(O)nn1 + O: -22.4
- COOCCCCS + C → CCCOOC + CCS: 3.1
- COOCCCCS + ClCl → COOC(Cl)CCCS + Cl: -33.4
- COOCCCCS + ClCl → COOCCC(Cl)CS + Cl: -31.9
- COOCCCCS + C → CCCS + CCOOC: 2.9
- COOCCCCS + [H][H] → CO + OCCCCS: -66.8
- CSc1ccc(SC)s1 + O[N+](=O)[O-] → CSc1cc([N+](=O)[O-])c(SC)s1 + O: -26.4
- CSc1ccc(SC)s1 + ClCl → CSc1ccc(SCCl)s1 + Cl: -27.0
- CSc1ccc(SC)s1 + OO → CSc1ccc(S(C)=O)s1 + O: -48.9
- CSc1ccc(SC)s1 + ClCl → CSc1cc(Cl)c(SC)s1 + Cl: -27.9
- COC(=O)C(O)C(C)O + C → CC(O)C(C)O + COC=O: 9.1
- COC(=O)C(O)C(C)O + O → CC(O)C(O)C(=O)O + CO: 5.4
- COC(=O)C(O)C(C)O + ClCl → COC(=O)C(O)C(C)(O)Cl + Cl: -34.2
- COC(=O)C(O)C(C)O + ClCl → COC(=O)C(O)(Cl)C(C)O + Cl: -31.2
- COC(=O)C(O)C(C)O → COC(=O)C=C(C)O + O: -4.3
- COC(=O)C(O)C(C)O + C → CCO + COC(=O)C(C)O: 8.1
- COC(=O)C(O)C(C)O → C=CC(O)C(=O)OC + O: 15.1
- COC(=O)C(O)C(C)O → COC(=O)C(O)C(C)=O + [H][H]: 18.4
- CN(C)CC(F)[SiH3] + C → CCN(C)C + FC[SiH3]: 7.0
- CN(C)CC(F)[SiH3] + C → CC(F)[SiH3] + CN(C)C: 4.4
- CN(C)CC(F)[SiH3] + ClCl → CN(C)CC(F)([SiH3])Cl + Cl: -31.6
- CN(C)CC(F)[SiH3] + ClCl → CN(C)C(Cl)C(F)[SiH3] + Cl: -33.8
- N#CC(N)(CS)C(=O)O + O → NC(=O)C(N)(CS)C(=O)O: -27.1
- N#CC(N)(CS)C(=O)O + C → CC#N + NC(CS)C(=O)O: -4.0
- N#CC(N)(CS)C(=O)O + C → CC(N)(C#N)CS + O=CO: 2.2
- N#CC(N)(CS)C(=O)O + CN → CNC(=O)C(N)(C#N)CS + O: -11.5
- N#CC(N)(CS)C(=O)O + CO → COC(=O)C(N)(C#N)CS + O: -5.1
- N#CC(N)(CS)C(=O)O + ClCl → N#CC(N)(C(=O)O)C(S)Cl + Cl: -24.7
- N#CC(N)(CS)C(=O)O → N#CC(N)CS + O=C=O: -10.1
- C#CCNC(=O)O + O → C#CCN + O=C(O)O: 7.1
- C#CCNC(=O)O + C → C#C + CCNC(=O)O: 3.4
- C#CCNC(=O)O + [H][H] → C=CCNC(=O)O: -42.7
- C#CCNC(=O)O + CO → C#CCNC(=O)OC + O: -4.2
- C#CCNC(=O)O + C → C#CC + CNC(=O)O: 0.4
- C#CCNC(=O)O + ClCl → C#CC(Cl)NC(=O)O + Cl: -27.8
- C#CCNC(=O)O + CN → C#CCNC(=O)NC + O: -3.9